## Conformers, calculated (gas phase, atoms numbered as in the SMILES, hydrogens last, machine-learned potential, ±0.4 kJ/mol)

### CO[C@@H]1OCS[C@@H]2SCS[C@@H]12

{"conformer": "1", "shape": "C1-O2-C3-O4 -67°; O2 on C3 equatorial; S8 on C7 equatorial; S10 on C11 equatorial", "relative_energy_kj_per_mol": 0.0}
{"conformer": "2", "shape": "C1-O2-C3-O4 66°; O2 on C3 equatorial; S8 on C7 equatorial; S10 on C11 equatorial", "relative_energy_kj_per_mol": 4.5}
{"conformer": "3", "shape": "C1-O2-C3-O4 -67°", "relative_energy_kj_per_mol": 7.9}
{"conformer": "4", "shape": "C1-O2-C3-O4 -163°", "relative_energy_kj_per_mol": 23.7}

### CO[C@@H]1OCS[C@@H]2SCS[C@H]12

{"conformer": "1", "shape": "C1-O2-C3-O4 -68°; O2 on C3 axial; S8 on C7 axial; S10 on C11 equatorial", "relative_energy_kj_per_mol": 0.0}
{"conformer": "2", "shape": "C1-O2-C3-O4 -63°; O2 on C3 equatorial; S8 on C7 equatorial; S10 on C11 axial", "relative_energy_kj_per_mol": 6.5}
{"conformer": "3", "shape": "C1-O2-C3-O4 -65°", "relative_energy_kj_per_mol": 16.3}
{"conformer": "4", "shape": "C1-O2-C3-O4 56°; O2 on C3 equatorial; S8 on C7 equatorial; S10 on C11 axial", "relative_energy_kj_per_mol": 20.6}
{"conformer": "5", "shape": "C1-O2-C3-O4 -168°; O2 on C3 equatorial; S8 on C7 equatorial; S10 on C11 axial", "relative_energy_kj_per_mol": 21.5}

### CO[C@@H]1OCS[C@H]2SCS[C@@H]12

{"conformer": "1", "shape": "C1-O2-C3-O4 -64°; O2 on C3 axial; S8 on C7 equatorial; S10 on C11 axial", "relative_energy_kj_per_mol": 0.0}
{"conformer": "2", "shape": "C1-O2-C3-O4 -70°; O2 on C3 equatorial; S8 on C7 axial; S10 on C11 equatorial", "relative_energy_kj_per_mol": 0.6}
{"conformer": "3", "shape": "C1-O2-C3-O4 65°; O2 on C3 equatorial; S8 on C7 axial; S10 on C11 equatorial", "relative_energy_kj_per_mol": 10.2}
{"conformer": "4", "shape": "C1-O2-C3-O4 -69°", "relative_energy_kj_per_mol": 14.3}
{"conformer": "5", "shape": "C1-O2-C3-O4 -71°", "relative_energy_kj_per_mol": 14.8}

### CO[C@@H]1OCS[C@H]2SCS[C@H]12

{"conformer": "1", "shape": "C1-O2-C3-O4 -67°; O2 on C3 axial; S8 on C7 equatorial; S10 on C11 equatorial", "relative_energy_kj_per_mol": 0.0}
{"conformer": "2", "shape": "C1-O2-C3-O4 -65°", "relative_energy_kj_per_mol": 29.1}